Enthalpies of isomers (computed, gas phase, 298.15 K)

C10H8N2OS (±3 kJ/mol):

isomer	enthalpy above the lowest of these (kJ/mol)
O=C(Cc1ccccc1)c1ncns1	42
O=C(Nc1cnsc1)c1ccccc1	14
O=C(Nc1ccsc1)c1ccccn1	0

C7H11N3O2 (±2 kJ/mol):

isomer	enthalpy above the lowest of these (kJ/mol)
CCOc1ccnc(N)c1NO	186
CC(=O)NN1CCO[C@H](C#N)C1	163
CC(=O)O[C@H]1CCC[C@H]1N=[N+]=[N-]	153
CN(C)c1cc(CC(=O)O)[nH]n1	49
CCOc1nc(C)nc(OC)n1	0

C10H11NO2 (±1 kJ/mol):

isomer	enthalpy above the lowest of these (kJ/mol)
Nc1ccc([C@H]2C[C@H]2C(=O)O)cc1	7
Nc1ccc([C@H]2C[C@@H]2C(=O)O)cc1	0

C10H20O (±2 kJ/mol):

isomer	enthalpy above the lowest of these (kJ/mol)
CC(C)(C)[C@H](O)CC1CCC1	88
CC(=O)CC[C@H](C)C(C)(C)C	2
C[C@H]1CCC[C@@H](C(C)(C)C)O1	0

C9H16O (±0.8 kJ/mol):

isomer	enthalpy above the lowest of these (kJ/mol)
C=CC[C@H]1O[C@H]1C(C)(C)C	17
C=CC[C@H]1O[C@@H]1C(C)(C)C	0

C5H7NO3 (±1.7 kJ/mol):

isomer	enthalpy above the lowest of these (kJ/mol)
O=CC/C=N/CC(=O)O	19
COC[C@H](C#N)C(=O)O	19
COC(=O)C[C@H](O)C#N	0